# Geometry and vibrations, calculated (isolated molecules, Å, at the energy minimum)

## COCC/C(=N\CCC(=O)O)OC, C8H15NO4

28
COCC/C(=N\CCC(=O)O)OC
C -1.69 -0.22 -3.44
C 0.59 0.88 -0.01
N -0.04 0.45 -1.03
O 0.18 -0.58 3.36
C 2.29 1.58 -1.48
H -2.36 1.25 -2.07
H -3.20 -0.29 -1.97
H -1.16 -1.30 -0.91
O -2.41 -0.63 -4.32
C -1.32 -0.22 -0.90
C -2.22 0.17 -2.07
C 0.55 -0.58 2.00
H 1.63 -0.76 1.89
H 1.56 -2.02 3.93
H 0.02 -1.37 1.46
H 0.02 0.25 -2.78
H -1.84 0.02 0.04
H 2.42 0.59 -1.91
H 1.62 2.16 -2.10
O 1.78 1.48 -0.15
O -0.38 -0.05 -3.63
H -0.05 -2.64 3.50
H 3.25 2.08 -1.38
H 0.73 1.56 1.99
C 0.20 0.79 1.44
H 0.18 -1.74 5.01
C 0.49 -1.81 3.97
H -0.87 0.96 1.56

Harmonic vibrations (cm^-1): 23, 31, 68, 77, 93, 95, 114, 149, 201, 223, 231, 232, 288, 306, 342, 383, 419, 471, 523, 586, 632, 699, 712, 805, 820, 851, 884, 939, 992, 1007, 1026, 1071, 1084, 1106, 1130, 1172, 1181, 1185, 1211, 1229, 1232, 1237, 1259, 1292, 1302, 1314, 1359, 1372, 1399, 1429, 1470, 1479, 1483, 1489, 1495, 1499, 1501, 1510, 1515, 1518, 1534, 1733, 1832, 2980, 3000, 3017, 3028, 3051, 3054, 3057, 3076, 3086, 3133, 3133, 3144, 3148, 3176, 3375
Zero-point energy: 149.1 kcal/mol
Entropy at 298.15 K (vibrations below 60 cm^-1 counted as 60): 513.0 J/(mol K)
Rotational constants (GHz): 1.168, 0.355, 0.291

## COCC/C(=N/CCCl)OC, C7H14ClNO2

25
COCC/C(=N/CCCl)OC
C 1.44 0.85 -2.78
H -1.14 2.17 -0.04
H -3.04 1.12 -0.37
H 0.06 2.12 1.26
O 0.39 1.01 -1.84
H 1.70 1.09 -0.25
H 1.15 2.66 -0.87
H 2.23 0.22 -2.36
H -0.46 -2.35 0.91
C -0.19 -1.80 1.82
C 0.98 -2.46 2.50
H -1.05 -1.86 2.49
O -1.74 -0.40 0.22
C -0.64 0.21 0.73
H 1.86 1.82 -3.06
C -2.52 0.26 -0.78
N 0.12 -0.42 1.53
H 0.73 -3.47 2.83
C 0.84 1.64 -0.66
C -0.29 1.62 0.35
H 1.01 0.37 -3.65
H -3.25 -0.47 -1.10
H 1.33 -1.87 3.34
H -1.89 0.56 -1.62
Cl 2.37 -2.62 1.38

Harmonic vibrations (cm^-1): 12, 42, 65, 90, 105, 124, 155, 198, 213, 229, 232, 280, 319, 360, 434, 466, 510, 603, 686, 708, 790, 845, 897, 961, 994, 1030, 1061, 1078, 1116, 1138, 1169, 1183, 1184, 1194, 1210, 1220, 1253, 1262, 1282, 1303, 1331, 1391, 1399, 1418, 1472, 1480, 1481, 1483, 1486, 1500, 1512, 1514, 1527, 1530, 1733, 2993, 3001, 3010, 3043, 3046, 3061, 3064, 3088, 3094, 3134, 3140, 3142, 3159, 3165
Zero-point energy: 133.5 kcal/mol
Entropy at 298.15 K (vibrations below 60 cm^-1 counted as 60): 484.1 J/(mol K)
Rotational constants (GHz): 1.130, 0.543, 0.426

## COCC/C(=N\CSC)OC, C7H15NO2S

26
COCC/C(=N\CSC)OC
H 0.87 -1.42 1.78
N 0.39 1.04 -0.30
H -1.66 0.67 0.12
H 2.20 0.36 -2.04
O -1.51 -1.72 -0.50
H 2.94 1.25 -0.69
C -0.94 1.48 0.06
C 0.12 -1.04 1.09
S -1.01 2.33 1.66
O 2.02 -0.54 -0.18
H -0.31 4.30 0.47
H -0.65 -0.54 1.66
C 0.09 3.71 1.29
C -0.47 -2.21 0.33
H 3.69 -0.27 -1.27
H 0.14 4.33 2.18
H -1.27 2.19 -0.70
C 0.80 -0.07 0.16
H -2.83 -2.29 -1.92
C -2.06 -2.75 -1.29
H -1.30 -3.20 -1.93
C 2.75 0.25 -1.10
H 0.30 -2.70 -0.28
H -0.87 -2.95 1.03
H -2.51 -3.53 -0.67
H 1.08 3.35 1.03

Harmonic vibrations (cm^-1): 37, 45, 65, 74, 95, 110, 151, 164, 194, 207, 222, 234, 271, 306, 362, 418, 478, 497, 632, 702, 714, 760, 786, 857, 912, 978, 993, 1009, 1037, 1059, 1107, 1117, 1171, 1185, 1186, 1204, 1226, 1248, 1252, 1280, 1301, 1332, 1355, 1379, 1420, 1471, 1475, 1481, 1482, 1490, 1493, 1500, 1509, 1512, 1515, 1531, 1725, 2990, 2999, 3031, 3047, 3054, 3055, 3057, 3081, 3110, 3133, 3136, 3140, 3143, 3152, 3166
Zero-point energy: 139.5 kcal/mol
Entropy at 298.15 K (vibrations below 60 cm^-1 counted as 60): 499.3 J/(mol K)
Rotational constants (GHz): 1.131, 0.591, 0.446

## COCC/N=C(\CC(N)=O)OC, C7H14N2O3

26
COCC/N=C(\CC(N)=O)OC
H -2.47 2.53 1.35
C -0.49 -1.47 1.46
H -0.65 -2.43 -0.35
H -0.31 3.19 0.37
O -0.97 -1.28 2.55
C -2.30 1.53 0.94
O -0.92 1.27 0.81
H -2.00 -2.60 0.73
C 1.15 -0.63 -0.33
C 1.18 1.72 -0.14
H 1.75 2.49 -0.68
N 1.29 0.49 -0.90
H 1.59 1.65 0.87
H 1.60 -1.78 1.39
C -0.26 2.17 -0.04
H 1.09 -0.13 1.76
N -1.14 -2.15 0.48
H 1.48 -2.58 -2.89
H 2.38 -1.06 -2.63
H -0.73 2.17 -1.03
H 0.64 -1.00 -2.91
H -2.69 0.78 1.63
H -2.80 1.45 -0.02
C 0.91 -0.98 1.12
C 1.45 -1.58 -2.47
O 1.22 -1.77 -1.07

Harmonic vibrations (cm^-1): 47, 52, 82, 88, 115, 122, 159, 198, 230, 244, 258, 280, 341, 361, 383, 391, 474, 516, 558, 568, 624, 678, 696, 829, 876, 894, 933, 965, 1054, 1062, 1115, 1124, 1136, 1182, 1186, 1190, 1205, 1225, 1234, 1259, 1292, 1316, 1327, 1375, 1383, 1415, 1457, 1476, 1477, 1488, 1504, 1507, 1510, 1515, 1522, 1625, 1741, 1770, 2982, 2995, 3019, 3036, 3052, 3058, 3066, 3093, 3138, 3142, 3166, 3177, 3587, 3727
Zero-point energy: 138.5 kcal/mol
Entropy at 298.15 K (vibrations below 60 cm^-1 counted as 60): 484.8 J/(mol K)
Rotational constants (GHz): 1.056, 0.836, 0.568